# Calculated enthalpies of homolysis (gas phase, 298.15 K, some bonds left out, ±2 kJ/mol)

## C=C(C)C#N

bond	radicals formed	enthalpy of homolysis (kJ/mol)
C-C	C=[C]C#N + methyl radical, [CH3]	409.8
C-C	C=[C]C + [C]#N	541.3
C-H	[CH]=C(C)C#N + hydrogen atom, [H]	474.8
C-H	[CH2]C(=C)C#N + hydrogen atom, [H]	374.2

## CC(=O)OCOC(=O)c1cccc(N(C)C)c1

bond	radicals formed	enthalpy of homolysis (kJ/mol)
C-C	methyl radical, [CH3] + CN(C)c1cccc(C(=O)OCO[C]=O)c1	395.8
C-O	acetyl radical, C[C]=O + CN(C)c1cccc(C(=O)OC[O])c1	404.2
C-O	CC([O])=O + [CH2]OC(=O)c1cccc(N(C)C)c1	374.5
C-O	[CH2]OC(C)=O + CN(C)c1cccc(C([O])=O)c1	375.3
C-O	CC(=O)OC[O] + CN(C)c1cccc([C]=O)c1	405.1
C-C	CC(=O)OCO[C]=O + CN(C)c1c[c]ccc1	453.4
C-N	CC(=O)OCOC(=O)c1c[c]ccc1 + C[N]C	399.1
C-N	C[N]c1cccc(C(=O)OCOC(C)=O)c1 + methyl radical, [CH3]	296.5
C-H	[CH2]C(=O)OCOC(=O)c1cccc(N(C)C)c1 + hydrogen atom, [H]	412.1
C-H	CC(=O)O[CH]OC(=O)c1cccc(N(C)C)c1 + hydrogen atom, [H]	420.4
C-H	CC(=O)OCOC(=O)c1[c]ccc(N(C)C)c1 + hydrogen atom, [H]	481.5
C-H	CC(=O)OCOC(=O)c1c[c]cc(N(C)C)c1 + hydrogen atom, [H]	471.1
C-H	CC(=O)OCOC(=O)c1cc[c]c(N(C)C)c1 + hydrogen atom, [H]	465.7
C-H	[CH2]N(C)c1cccc(C(=O)OCOC(C)=O)c1 + hydrogen atom, [H]	381.7
C-H	CC(=O)OCOC(=O)c1[c]c(N(C)C)ccc1 + hydrogen atom, [H]	474.3

## CC(=O)ON1CCC(C(=O)O)C1

bond	radicals formed	enthalpy of homolysis (kJ/mol)
C-C	methyl radical, [CH3] + O=[C]ON1CCC(C(=O)O)C1	385.9
C-O	acetyl radical, C[C]=O + [O]N1CCC(C(=O)O)C1	277.9
N-O	CC([O])=O + O=C(O)C1CC[N]C1	216.6
C-C	CC(=O)ON1C[CH]CC1 + O=[C]O	380.3
C-O	CC(=O)ON1CCC([C]=O)C1 + hydroxyl radical, [OH]	461.6
C-H	[CH2]C(=O)ON1CCC(C(=O)O)C1 + hydrogen atom, [H]	414.9
C-H	CC(=O)ON1[CH]CC(C(=O)O)C1 + hydrogen atom, [H]	394.7
C-H	CC(=O)ON1C[CH]C(C(=O)O)C1 + hydrogen atom, [H]	415.9
C-H	CC(=O)ON1CC[C](C(=O)O)C1 + hydrogen atom, [H]	381.0
O-H	CC(=O)ON1CCC(C([O])=O)C1 + hydrogen atom, [H]	454.3
C-H	CC(=O)ON1[CH]C(C(=O)O)CC1 + hydrogen atom, [H]	395.4

## O=NC(CF)CCF

bond	radicals formed	enthalpy of homolysis (kJ/mol)
C-N	[N]=O + FC[CH]CCF	162.0
C-C	O=N[CH]CCF + [CH2]F	250.8
C-C	O=N[CH]CF + [CH2]CF	255.1
C-F	[CH2]CC(CF)N=O + fluorine atom, [F]	470.9
C-H	O=N[C](CF)CCF + hydrogen atom, [H]	293.4
C-H	O=NC(CF)C[CH]F + hydrogen atom, [H]	417.7

## O=C(O)c1cccc([N+](=O)[O-])n1

bond	radicals formed	enthalpy of homolysis (kJ/mol)
C-O	O=[C]c1cccc([N+](=O)[O-])n1 + hydroxyl radical, [OH]	472.5
C-C	O=[C]O + O=[N+]([O-])c1ccc[c]n1	428.0
O-H	[O]C(=O)c1cccc([N+](=O)[O-])n1 + hydrogen atom, [H]	474.9
C-H	O=C(O)c1[c]ccc([N+](=O)[O-])n1 + hydrogen atom, [H]	489.2
C-H	O=C(O)c1c[c]cc([N+](=O)[O-])n1 + hydrogen atom, [H]	476.2
C-H	O=C(O)c1cc[c]c([N+](=O)[O-])n1 + hydrogen atom, [H]	486.8
C-N	O=C(O)c1ccc[c]n1 + O=[N+][O-]	276.8

## CC(=O)C1CCN(N(C)C)C(=O)C1

bond	radicals formed	enthalpy of homolysis (kJ/mol)
C-C	methyl radical, [CH3] + CN(C)N1CCC([C]=O)CC1=O	354.9
C-C	acetyl radical, C[C]=O + CN(C)N1CC[CH]CC1=O	343.0
N-N	CC(=O)C1CC[N]C(=O)C1 + C[N]C	286.2
C-N	C[N]N1CCC(C(C)=O)CC1=O + methyl radical, [CH3]	293.3
C-H	[CH2]C(=O)C1CCN(N(C)C)C(=O)C1 + hydrogen atom, [H]	401.7
C-H	CC(=O)[C]1CCN(N(C)C)C(=O)C1 + hydrogen atom, [H]	371.5
C-H	CC(=O)C1[CH]CN(N(C)C)C(=O)C1 + hydrogen atom, [H]	414.4
C-H	CC(=O)C1C[CH]N(N(C)C)C(=O)C1 + hydrogen atom, [H]	381.0
C-H	[CH2]N(C)N1CCC(C(C)=O)CC1=O + hydrogen atom, [H]	399.4
C-H	CC(=O)C1[CH]C(=O)N(N(C)C)CC1 + hydrogen atom, [H]	398.5